# Bond dissociation enthalpy by substituent, computed (isolated molecules, 298.15 K, machine-learned potential, ±0.02 eV)

substituent    molecule                  product                            bond dissociation enthalpy (eV)
methoxy        COC(O)C(=O)CC(N)=O        COC(O)C(=O)[CH]C(N)=O + [H]        3.939
formyl         NC(=O)CC(=O)C(O)C=O       NC(=O)[CH]C(=O)C(O)C=O + [H]       3.975
4-pyridyl      NC(=O)CC(=O)C(O)c1ccncc1  NC(=O)[CH]C(=O)C(O)c1ccncc1 + [H]  3.994
hydroxymethyl  NC(=O)CC(=O)C(O)CO        NC(=O)[CH]C(=O)C(O)CO + [H]        3.980
mercapto       NC(=O)CC(=O)C(O)S         NC(=O)[CH]C(=O)C(O)S + [H]         4.027
H              NC(=O)CC(=O)CO            NC(=O)[CH]C(=O)CO + [H]            3.965

substituent    molecule                     product                            bond dissociation enthalpy (eV)
formyl         O=CCNC(=O)NCC(=O)O           O=[C]NCC=O + [NH]CC(=O)O           4.132
nitro          O=C(O)CNC(=O)NC[N+](=O)[O-]  [NH]CC(=O)O + O=[C]NC[N+](=O)[O-]  4.268
chloro         O=C(O)CNC(=O)NCCl            [NH]CC(=O)O + O=[C]NCCl            4.189
hydroxymethyl  O=C(O)CNC(=O)NCCO            [NH]CC(=O)O + O=[C]NCCO            4.110
mercapto       O=C(O)CNC(=O)NCS             [NH]CC(=O)O + O=[C]NCS             4.155
aminomethyl    NCCNC(=O)NCC(=O)O            NCCN[C]=O + [NH]CC(=O)O            4.149
benzyl         O=C(O)CNC(=O)NCCc1ccccc1     [NH]CC(=O)O + O=[C]NCCc1ccccc1     4.149
fluoro         O=C(O)CNC(=O)NCF             [NH]CC(=O)O + O=[C]NCF             4.168
methoxy        COCNC(=O)NCC(=O)O            COCN[C]=O + [NH]CC(=O)O            4.151
methyl         CCNC(=O)NCC(=O)O             CCN[C]=O + [NH]CC(=O)O             4.089
tert-butyl     CC(C)(C)CNC(=O)NCC(=O)O      CC(C)(C)CN[C]=O + [NH]CC(=O)O      4.077
amino          NCNC(=O)NCC(=O)O             NCN[C]=O + [NH]CC(=O)O             4.092

substituent     molecule                            product                                     bond dissociation enthalpy (eV)
cyclopropyl     CC(=O)Oc1cccc(C(=O)NCC2CC2)c1       CC(=O)Oc1c[c]cc(C(=O)NCC2CC2)c1 + [H]       4.900
hydroxymethyl   CC(=O)Oc1cccc(C(=O)NCCO)c1          CC(=O)Oc1c[c]cc(C(=O)NCCO)c1 + [H]          4.910
tert-butyl      CC(=O)Oc1cccc(C(=O)NCC(C)(C)C)c1    CC(=O)Oc1c[c]cc(C(=O)NCC(C)(C)C)c1 + [H]    4.901
methyl          CCNC(=O)c1cccc(OC(C)=O)c1           CCNC(=O)c1c[c]cc(OC(C)=O)c1 + [H]           4.902
ethynyl         C#CCNC(=O)c1cccc(OC(C)=O)c1         C#CCNC(=O)c1c[c]cc(OC(C)=O)c1 + [H]         4.905
bromo           CC(=O)Oc1cccc(C(=O)NCBr)c1          CC(=O)Oc1c[c]cc(C(=O)NCBr)c1 + [H]          4.912
carbamoyl       CC(=O)Oc1cccc(C(=O)NCC(N)=O)c1      CC(=O)Oc1c[c]cc(C(=O)NCC(N)=O)c1 + [H]      4.911
methylsulfonyl  CC(=O)Oc1cccc(C(=O)NCS(C)(=O)=O)c1  CC(=O)Oc1c[c]cc(C(=O)NCS(C)(=O)=O)c1 + [H]  4.915
hydroxy         CC(=O)Oc1cccc(C(=O)NCO)c1           CC(=O)Oc1c[c]cc(C(=O)NCO)c1 + [H]           4.909
formyl          CC(=O)Oc1cccc(C(=O)NCC=O)c1         CC(=O)Oc1c[c]cc(C(=O)NCC=O)c1 + [H]         4.905
fluoro          CC(=O)Oc1cccc(C(=O)NCF)c1           CC(=O)Oc1c[c]cc(C(=O)NCF)c1 + [H]           4.911
acetoxy         CC(=O)OCNC(=O)c1cccc(OC(C)=O)c1     CC(=O)OCNC(=O)c1c[c]cc(OC(C)=O)c1 + [H]     4.910